Reaction enthalpies from bond strengths (computed, gas phase, 298.15 K, bond dissociation enthalpies in kJ/mol, from a machine-learned potential, ±1.8 kJ/mol):

aminomethylacetylene, C#CCN + hydrogen peroxide, OO -> water, O + C#CCNO; broken H-N in aminomethylacetylene, C#CCN 424, O-O in hydrogen peroxide, OO 210; formed H-O in water, O 496, N-O in C#CCNO 265; ΔH 634 - 761 = -127 kJ/mol